# Geometry (computed, isolated molecules, Å, at the energy minimum)

## CC(=O)O/C=N/C(=O)Cc1ccc(F)cc1, C11H10FNO3

Rotational constants (GHz): 0.621, 0.342, 0.254

26
C11H10FNO3
C -1.10 -4.37 0.85
C -1.21 -2.90 1.07
O -1.17 -2.32 2.11
O -1.38 -2.26 -0.15
C -1.54 -0.91 -0.12
N -1.60 -0.29 -1.21
C -1.83 1.10 -1.13
O -2.83 1.57 -0.66
C -0.71 1.92 -1.72
C 0.50 1.83 -0.82
C 0.53 2.54 0.38
C 1.62 2.43 1.25
C 2.67 1.60 0.89
F 3.72 1.50 1.72
C 2.67 0.89 -0.29
C 1.58 1.00 -1.14
H -2.01 -4.74 0.39
H -0.92 -4.86 1.80
H -0.28 -4.57 0.16
H -1.61 -0.48 0.88
H -1.06 2.95 -1.79
H -0.47 1.54 -2.71
H -0.30 3.18 0.65
H 1.65 2.97 2.18
H 3.51 0.25 -0.53
H 1.56 0.44 -2.07

## CC(=O)O/C=N\C(=O)Cc1ccc(F)cc1, C11H10FNO3

Rotational constants (GHz): 0.675, 0.485, 0.350

26
C11H10FNO3
C 1.53 -1.91 1.64
C 0.76 -2.30 0.43
O 1.10 -3.05 -0.44
O -0.46 -1.64 0.42
C -1.30 -1.90 -0.62
N -2.33 -1.21 -0.83
C -2.66 -0.11 -0.01
O -3.28 -0.24 1.02
C -2.23 1.23 -0.58
C -0.73 1.37 -0.50
C -0.14 1.81 0.69
C 1.25 1.89 0.81
C 2.02 1.50 -0.27
F 3.36 1.56 -0.16
C 1.47 1.07 -1.46
C 0.09 1.01 -1.57
H 2.47 -2.46 1.67
H 1.73 -0.84 1.60
H 0.94 -2.10 2.53
H -1.02 -2.74 -1.25
H -2.56 1.28 -1.61
H -2.73 2.00 0.00
H -0.76 2.09 1.52
H 1.72 2.23 1.72
H 2.12 0.78 -2.28
H -0.36 0.67 -2.49

## CC1(c2ccccc2)OCCO1, C10H12O2

Rotational constants (GHz): 1.786, 0.712, 0.690

24
C10H12O2
C 0.88 0.66 2.23
C 0.74 -0.17 0.98
C -0.29 0.40 0.01
C -1.64 0.14 0.21
C -2.59 0.70 -0.64
C -2.19 1.51 -1.69
C -0.84 1.78 -1.89
C 0.11 1.23 -1.04
O 2.00 -0.29 0.35
C 1.97 -1.51 -0.39
C 0.80 -2.30 0.24
O 0.40 -1.50 1.34
H -0.07 0.71 2.74
H 1.20 1.66 1.96
H 1.63 0.20 2.88
H -1.95 -0.50 1.02
H -3.64 0.49 -0.49
H -2.93 1.94 -2.36
H -0.53 2.41 -2.71
H 1.16 1.42 -1.18
H 2.93 -2.00 -0.26
H 1.79 -1.31 -1.45
H 1.09 -3.27 0.62
H -0.02 -2.41 -0.47

## OCC[C@H](Br)CCc1ccco1, C9H13BrO2

Rotational constants (GHz): 1.280, 0.284, 0.244

25
C9H13BrO2
O -0.45 2.09 -3.62
C -0.59 2.96 -2.50
C -0.01 2.25 -1.30
C -0.69 0.94 -0.96
Br -2.55 1.30 -0.41
C 0.03 0.18 0.14
C -0.58 -1.18 0.47
C 0.22 -1.93 1.47
C 0.02 -2.25 2.77
C 1.19 -2.96 3.19
C 2.01 -3.02 2.11
O 1.43 -2.39 1.05
H -0.93 2.46 -4.36
H -0.04 3.89 -2.67
H -1.64 3.20 -2.32
H -0.03 2.91 -0.43
H 1.04 2.02 -1.51
H -0.81 0.33 -1.85
H 1.06 0.04 -0.20
H 0.07 0.80 1.04
H -1.59 -1.04 0.87
H -0.68 -1.77 -0.45
H -0.85 -2.01 3.35
H 1.39 -3.38 4.16
H 2.97 -3.45 1.94

## CC(=O)N[C@H]1CCC[C@H]2CNCC[C@@H]21, C11H20N2O

Rotational constants (GHz): 1.100, 0.446, 0.342

34
C11H20N2O
C 0.76 2.30 -3.73
C -0.03 2.10 -2.46
O -0.84 2.92 -2.07
N 0.24 0.96 -1.77
C -0.51 0.59 -0.59
C -1.84 -0.08 -0.96
C -2.62 -0.49 0.27
C -1.78 -1.41 1.15
C -0.47 -0.74 1.54
C 0.38 -1.64 2.43
N 1.60 -0.94 2.82
C 2.42 -0.62 1.66
C 1.65 0.32 0.74
C 0.33 -0.32 0.31
H 1.57 1.58 -3.85
H 1.16 3.31 -3.74
H 0.08 2.21 -4.58
H 0.85 0.28 -2.19
H -0.72 1.51 -0.05
H -1.62 -0.96 -1.57
H -2.41 0.62 -1.58
H -2.89 0.40 0.84
H -3.55 -0.97 -0.02
H -1.57 -2.34 0.61
H -2.34 -1.69 2.05
H -0.69 0.16 2.12
H 0.59 -2.57 1.87
H -0.17 -1.91 3.33
H 2.13 -1.51 3.46
H 3.33 -0.13 2.00
H 2.71 -1.52 1.09
H 1.44 1.25 1.27
H 2.26 0.57 -0.13
H 0.56 -1.24 -0.26